Calculated geometry (gas phase, Å, at the energy minimum):

CN(C)[C@@H]1O[C@H](NN)SC[C@H]1S(=O)(=O)c1cccc2oncc12, C13H18N4O4S2:

41
CN(C)[C@@H]1O[C@H](NN)SC[C@H]1S(=O)(=O)c1cccc2oncc12
H 2.36 0.96 -2.31
H -0.73 -1.89 3.19
N 1.05 -1.72 4.21
H 0.90 0.46 -3.17
H -1.85 3.63 0.24
H -3.44 3.90 0.51
H 4.28 -2.08 -0.31
H 4.59 -1.83 2.15
S -3.63 1.00 -0.04
O 2.40 -1.71 3.83
C -1.28 -0.44 -0.03
C 3.42 -2.02 0.34
H -0.99 0.04 -2.09
S -0.60 -2.11 -0.13
C 0.34 -1.84 3.12
C 1.27 1.06 -2.34
H -3.02 -1.03 -1.17
C 2.14 -2.08 -0.23
C 1.17 -1.91 1.96
C -2.79 -0.58 -0.20
C -2.65 1.88 -1.29
N -2.70 4.01 -0.17
O -1.39 -2.90 0.77
O -0.49 -2.47 -1.51
C 3.61 -1.88 1.71
N -3.06 3.24 -1.31
H 1.03 2.11 -2.51
N 0.72 0.55 -1.09
C 2.45 -1.83 2.49
H -1.05 -0.06 0.96
C 1.27 1.26 0.05
O -1.26 1.78 -1.01
H -3.20 -1.23 0.57
C 1.02 -2.02 0.57
H 2.35 1.09 0.08
H 1.09 2.34 0.00
H -2.85 1.44 -2.27
H 2.01 -2.17 -1.30
C -0.70 0.47 -1.12
H 0.85 0.88 0.98
H -2.66 3.70 -2.12

Rotational constants (GHz): 0.389, 0.156, 0.150

CN(C)[C@@H]1O[C@@](O)(Br)[C@H](Cl)N1C#Cc1nccnn1, C10H11BrClN5O2:

30
CN(C)[C@@H]1O[C@@](O)(Br)[C@H](Cl)N1C#Cc1nccnn1
H -2.64 -2.00 -0.33
H 0.16 -0.21 -4.57
C -3.31 0.56 -0.42
H 1.24 -0.14 5.66
C 3.16 -0.67 4.80
N 3.87 -0.84 3.69
N 0.32 0.32 -1.03
O 0.08 0.75 -4.49
N -1.99 -0.04 -0.54
N 3.28 -0.63 2.52
C 0.05 1.04 -3.17
C 0.88 0.13 0.16
H -3.84 0.61 -1.38
H -1.17 1.80 -0.80
O -1.19 0.82 -2.61
C 1.39 -0.06 1.25
C 1.82 -0.28 4.76
N 1.21 -0.08 3.61
H -1.04 -1.83 -1.06
C 1.01 0.27 -2.25
H 3.68 -0.84 5.73
C -2.04 -1.42 -1.02
C 1.99 -0.27 2.52
Br 0.53 2.95 -3.01
H 2.02 0.66 -2.21
C -1.06 0.79 -1.18
Cl 1.20 -1.44 -2.88
H -3.22 1.56 -0.01
H -2.49 -1.49 -2.02
H -3.90 -0.04 0.27

Rotational constants (GHz): 0.415, 0.138, 0.131

CN(C)[C@@H]1O[C@@H]([Si](C)(C)C)[C@H]1OCc1nncnc1N, C12H23N5O2Si:

43
CN(C)[C@@H]1O[C@@H]([Si](C)(C)C)[C@H]1OCc1nncnc1N
C -2.25 1.68 -1.53
H -2.95 2.64 0.77
N 2.19 1.72 -1.27
H -1.99 1.62 1.81
C 1.82 1.10 1.53
H -1.52 1.57 -2.32
H 1.60 -3.12 -2.15
C 1.65 -3.55 1.17
C -0.68 -1.58 0.80
C -2.53 1.65 0.87
H -0.26 0.18 -1.12
H 2.23 0.76 -0.97
H 1.19 -3.91 2.09
H 2.17 1.89 -2.26
C 1.14 -2.30 -1.59
O 1.33 -0.09 0.93
H -3.08 0.99 -1.71
C -0.86 -4.30 -0.45
O -1.66 -1.02 -0.13
H -3.34 0.91 0.88
N -1.61 1.44 -0.24
H 2.90 1.07 1.43
H -1.66 -3.91 -1.07
H -0.37 -5.11 -0.98
C -0.89 0.22 -0.22
C -0.08 -0.19 1.02
H -2.63 2.70 -1.55
C 1.46 2.58 -0.51
C 1.26 2.33 0.87
H 2.34 -2.74 1.43
N 0.96 3.66 -1.07
N -0.00 4.24 1.05
H 1.91 -1.57 -1.37
H 2.23 -4.37 0.74
H -0.19 5.33 -0.66
N 0.54 3.14 1.61
H -0.42 0.28 1.93
Si 0.35 -2.94 -0.02
H 0.39 -1.84 -2.24
H -1.19 -1.98 1.69
H 1.56 1.14 2.59
C 0.24 4.43 -0.24
H -1.31 -4.72 0.45

Rotational constants (GHz): 0.572, 0.222, 0.197

CN(C)[C@@H]1O[C@H]([Si](C)(C)C)[C@@H]1OCc1nncnc1N, C12H23N5O2Si:

43
CN(C)[C@@H]1O[C@H]([Si](C)(C)C)[C@@H]1OCc1nncnc1N
C -1.48 0.30 0.22
H 0.90 -0.35 -1.24
C 0.16 2.67 2.41
H 0.38 -3.89 -1.07
C -1.25 1.79 -0.09
C 0.44 -2.32 1.83
H 2.02 0.94 0.38
H -1.60 -1.89 1.42
H -2.64 -1.41 -3.18
H -2.14 2.37 0.19
H 0.28 1.66 2.79
H 1.92 1.88 -1.11
H -2.36 0.09 0.82
C 2.34 -4.05 2.11
N 1.12 -2.33 2.95
N 0.02 -3.26 -0.37
H 0.59 0.30 -2.86
C 0.44 -0.56 -2.20
H 0.14 4.45 -1.19
H -2.76 0.05 -1.55
C -1.70 0.16 -1.30
O -0.37 -0.39 0.73
N 1.71 -4.12 0.94
H 0.92 -1.43 -2.64
H -1.53 -0.31 -4.01
C 0.74 -3.23 0.77
H -0.45 -2.43 -0.72
Si 0.28 2.70 0.55
O -1.28 1.52 -1.53
H -0.76 4.93 0.24
C 0.15 4.45 -0.10
H 0.95 3.28 2.86
N -0.99 -0.85 -2.02
H -0.79 3.06 2.76
H 2.72 2.56 0.30
C -0.69 -1.36 1.72
H 1.00 5.05 0.22
C 1.88 1.94 -0.03
H -0.85 -0.88 2.69
N 2.12 -3.21 3.11
H 3.14 -4.76 2.27
C -1.60 -1.15 -3.31
H -1.08 -2.00 -3.76

Rotational constants (GHz): 0.437, 0.225, 0.172

CN(C)[C@@H]1O[C@H]([Si](C)(C)C)[C@H]1OCc1nncnc1N, C12H23N5O2Si:

43
CN(C)[C@@H]1O[C@H]([Si](C)(C)C)[C@H]1OCc1nncnc1N
C -1.24 -2.48 -3.75
C -1.63 -0.29 -2.42
H 0.13 1.33 -0.48
H 1.67 4.05 1.40
N -0.53 -1.42 -4.09
N -2.14 -2.58 -2.77
H 1.52 2.67 0.32
H 0.46 2.81 3.87
Si 1.41 -1.36 0.40
H -3.15 -0.75 -0.36
O -1.88 0.95 -0.33
H 2.94 -2.77 1.73
C -0.15 3.36 3.14
C -0.53 1.57 1.61
H 2.36 0.37 -1.11
C 2.01 -2.24 1.93
H -1.19 3.28 3.43
H 0.74 -2.07 -1.88
C 1.40 3.00 1.35
H -0.98 -0.99 1.16
N -0.75 -0.29 -3.39
C -0.11 -0.36 0.94
H 1.77 -3.27 -1.11
H -1.22 1.77 -2.13
H 3.60 -0.74 -0.54
N 0.02 2.86 1.79
C 0.94 -2.57 -0.93
C -2.33 -1.47 -2.07
H 1.28 -2.97 2.27
C 2.71 -0.18 -0.24
H -1.07 -3.37 -4.34
H -2.94 1.34 -1.99
C -1.92 1.02 -1.75
O 0.24 0.44 2.12
H 0.13 4.41 3.17
H 2.10 2.43 1.98
N -3.22 -1.48 -1.05
H -3.60 -2.37 -0.78
H 2.18 -1.53 2.73
H -1.53 1.56 2.06
C -0.59 0.93 0.23
H 0.07 -3.17 -0.67
H 3.00 0.54 0.53

Rotational constants (GHz): 0.461, 0.226, 0.187

CN(C)[C@@H]1O[C@@]2(S(=O)(=O)C3CCCCC3)[C@H](CCS[C@H]2NN)S1, C14H27N3O3S3:

50
CN(C)[C@@H]1O[C@@]2(S(=O)(=O)C3CCCCC3)[C@H](CCS[C@H]2NN)S1
H -1.06 0.36 -3.59
H -4.44 1.83 -1.17
O -1.62 1.01 0.48
H -2.13 2.19 -2.24
H 3.97 -2.16 -1.78
H -2.68 -0.69 1.02
N -3.90 0.92 0.67
C 4.26 -2.74 0.28
N 0.28 2.64 1.93
H -4.92 2.68 0.32
O -0.08 -0.39 2.34
H 1.89 2.69 0.78
H 2.32 -0.06 0.93
C 2.24 -1.56 -0.65
H -0.16 1.88 2.43
C -1.08 2.21 -2.50
C -5.07 0.07 0.77
C 1.91 -1.05 0.75
H -5.89 0.65 1.18
H -5.39 -0.32 -0.21
S -2.64 -0.49 -1.40
H 4.42 -1.30 1.87
H 2.15 -1.63 2.81
C -2.75 0.17 0.35
H 1.91 -0.86 -1.42
H -0.47 3.15 1.45
H 1.71 -2.50 -0.82
H 1.88 -2.98 1.71
N 1.14 2.04 0.97
H 4.24 -2.95 2.44
C -4.13 2.09 -0.15
H -3.22 2.69 -0.19
H -0.35 -1.07 -1.64
C 3.90 -2.24 1.68
H 1.38 1.22 -0.88
H 5.34 -2.87 0.19
H 0.50 0.80 -2.91
S -0.14 3.05 -1.20
H -4.87 -0.77 1.43
C -0.87 -0.12 -1.52
C 2.40 -2.03 1.82
C -0.48 0.50 -0.15
O -0.50 -2.08 0.58
S 0.14 -0.86 1.00
H -0.95 2.80 -3.40
C 3.75 -1.78 -0.78
C 0.56 1.61 -0.28
H 3.81 -3.73 0.13
H 4.27 -0.82 -0.68
C -0.58 0.79 -2.71

Rotational constants (GHz): 0.355, 0.162, 0.149